Acidities, computed (gas phase, 298.15 K, from a machine-learned potential, ±2 kJ/mol)

CNc1cnc(C)[nH]1

ion formed	atom	deprotonation enthalpy (kJ/mol)
CNc1cnc(C)[n-]1	N	1462.3
C[N-]c1cnc(C)[nH]1	N	1522.2

CCC1CC(F)OC1=O

ion formed	atom	deprotonation enthalpy (kJ/mol)
CC[C-]1CC(F)OC1=O	C	1510.2